Enthalpies of isomers of C14H15N3O3S (computed, isolated molecules, 298.15 K, ±1.3 kJ/mol)

isomer	relative enthalpy (kJ/mol)
O=C[C@H]1CCNC[C@@H]1S(=O)(=O)c1ccc2nccnc2c1	0
O=C[C@H]1CCNC[C@H]1S(=O)(=O)c1ccc2nccnc2c1	13